**Proton affinities (calculated, isolated molecules, 298.15 K, machine-learned potential, ±0.03 eV)**

**O=C(NC1CCC(C=Cc2cccnn2)S1)c1ccccc1**

ion formed                              atom  proton affinity (eV)
O=C(NC1CCC(C=Cc2ccc[nH+]n2)S1)c1ccccc1  N     10.235
O=C(NC1CCC(C=Cc2cccn[nH+]2)S1)c1ccccc1  N     10.159
[OH+]=C(NC1CCC(C=Cc2cccnn2)S1)c1ccccc1  O     9.954
O=C(NC1CCC(C=Cc2cccnn2)[SH+]1)c1ccccc1  S     9.203

**CC(C)c1cccnc1-c1ccc(N)cc1**

ion formed                      atom  proton affinity (eV)
CC(C)c1ccc[nH+]c1-c1ccc(N)cc1   N     10.333
CC(C)c1cccnc1-c1ccc([NH3+])cc1  N     9.256

**C=CC(NC(C)=O)OCC=COC**

ion formed                atom  proton affinity (eV)
C=CC(NC(C)=[OH+])OCC=COC  O     9.645

**FC(F)CO[SiH2]Cl**

ion formed           atom  proton affinity (eV)
FC(F)C[OH+][SiH2]Cl  O     7.729

**C=Cc1ccnc(C(C)C)c1**

ion formed              atom  proton affinity (eV)
C=Cc1cc[nH+]c(C(C)C)c1  N     10.040

**COc1cocc1C(C)=O**

ion formed           atom  proton affinity (eV)
COc1cocc1C(C)=[OH+]  O     9.284

**CNc1ccccc1N(C)S(=O)(=O)c1cc[nH]c1F**

ion formed                               atom  proton affinity (eV)
C[NH2+]c1ccccc1N(C)S(=O)(=O)c1cc[nH]c1F  N     10.007

**c1nc2c3c(oc2nc1OC1CCCNCN1)CCCO3**

ion formed                            atom  proton affinity (eV)
c1nc2c3c(oc2nc1OC1CCCNC[NH2+]1)CCCO3  N     10.112
c1nc2c3c(oc2nc1OC1CCC[NH2+]CN1)CCCO3  N     10.077
c1[nH+]c2c3c(oc2nc1OC1CCCNCN1)CCCO3   N     9.892
c1nc2c3c(oc2[nH+]c1OC1CCCNCN1)CCCO3   N     9.730
c1nc2c3c(oc2nc1OC1CCCNCN1)CCC[OH+]3   O     8.251